**Calculated heats of reaction (isolated molecules, 298.15 K, ±0.04 eV)**

reaction: type | ΔH (eV)
CC(=O)NC1CCCC(NC(C)=O)N1 + water, O ⇌ CC(=O)NC1CCCC(N)N1 + acetic acid, CC(=O)O: hydrolysis of the C(=O)-N bond | 0.245
CC(=O)NC1CCCC(NC(C)=O)N1 + methane, C ⇌ ethane, CC + CC(=O)NC1CCCC(NC=O)N1: exchange of groups with methane | 0.443
CC(=O)NC1CCCC(NC(C)=O)N1 + chlorine, ClCl ⇌ CC(=O)NC1CCCC(Cl)(NC(C)=O)N1 + hydrogen chloride, Cl: chlorination of a saturated carbon | -1.449
CC(=O)NC1CCCC(NC(C)=O)N1 + chlorine, ClCl ⇌ CC(=O)NC1CCC(Cl)C(NC(C)=O)N1 + hydrogen chloride, Cl: chlorination of a saturated carbon | -1.308